# Conformers, computed (gas phase, atoms numbered as in the SMILES, hydrogens last, from a machine-learned potential, ±0.004 eV)

## O[C@@H](C[SiH3])OC(F)(F)F

| conformer | shape | relative energy (eV) |
| --- | --- | --- |
| 1 | H10-O1-C2-C3 175°; O1-C2-C3-Si4 -56°; O1-C2-O5-C6 90°; C2-O5-C6-F7 -52° | 0.000 |
| 2 | H10-O1-C2-C3 174°; O1-C2-C3-Si4 176°; O1-C2-O5-C6 88°; C2-O5-C6-F7 67° | 0.018 |
| 3 | H10-O1-C2-C3 174°; O1-C2-C3-Si4 52°; O1-C2-O5-C6 90°; C2-O5-C6-F7 -52° | 0.019 |
| 4 | H10-O1-C2-C3 -50°; O1-C2-C3-Si4 68°; O1-C2-O5-C6 86°; C2-O5-C6-F7 -57° | 0.055 |
| 5 | H10-O1-C2-C3 -48°; O1-C2-C3-Si4 -178°; O1-C2-O5-C6 87°; C2-O5-C6-F7 65° | 0.057 |

## O[C@@H](Cc1ccc(C(F)(F)F)cc1)[C@@H]1CO1

| conformer | shape | relative energy (eV) |
| --- | --- | --- |
| 1 | H17-O1-C2-C3 -77°; O1-C2-C3-C4 -172°; C2-C3-C4-C5 76°; C6-C7-C8-F9 -153°; O1-C2-C14-C15 27°; hydrogen bond O1-H···O16 2.23 Å | 0.000 |
| 2 | H17-O1-C2-C3 -176°; O1-C2-C3-C4 -174°; C2-C3-C4-C5 -101°; C6-C7-C8-F9 -29°; O1-C2-C14-C15 138° | 0.016 |
| 3 | H17-O1-C2-C3 -81°; O1-C2-C3-C4 64°; C2-C3-C4-C5 97°; C6-C7-C8-F9 -142°; O1-C2-C14-C15 33°; hydrogen bond O1-H···O16 2.20 Å | 0.020 |
| 4 | H17-O1-C2-C3 -79°; O1-C2-C3-C4 -62°; C2-C3-C4-C5 87°; C6-C7-C8-F9 20°; O1-C2-C14-C15 29°; hydrogen bond O1-H···O16 2.20 Å | 0.035 |
| 5 | H17-O1-C2-C3 -179°; O1-C2-C3-C4 -68°; C2-C3-C4-C5 -102°; C6-C7-C8-F9 -32°; O1-C2-C14-C15 136° | 0.044 |